Computed bond dissociation enthalpies of COS(=O)(=O)OCNC(C)=O (isolated molecules, 298.15 K, some bonds left out, from a machine-learned potential, ±2 kJ/mol)

bond: radicals formed, bond dissociation enthalpy (kJ/mol)
C-H: [CH2]OS(=O)(=O)OCNC(C)=O + [H], 429.7
C-N: [CH2]OS(=O)(=O)OC + CC([NH])=O, 421.5
C-H: COS(=O)(=O)O[CH]NC(C)=O + [H], 421.2
C-H: [CH2]C(=O)NCOS(=O)(=O)OC + [H], 412.0
C-N: COS(=O)(=O)OC[NH] + C[C]=O, 410.7
C-C: COS(=O)(=O)OCN[C]=O + [CH3], 379.9
C-O: [CH3] + CC(=O)NCOS([O])(=O)=O, 374.0
C-O: COS([O])(=O)=O + [CH2]NC(C)=O, 361.6
O-S: C[O] + CC(=O)NCO[S](=O)=O, 358.4
O-S: CO[S](=O)=O + CC(=O)NC[O], 358.0